# Conformers, calculated (isolated molecules, atoms numbered as in the SMILES, hydrogens last, from a machine-learned potential, ±0.4 kJ/mol)

## O=[N+]([O-])[C@H]1[C@H]2CCCCN[C@H]2CC[C@H]1Cl

conformer: shape, energy above the lowest (kJ/mol)
- 1: O1-N2-C4-C5 -159°; N2 on C4 equatorial; C6 on C5 axial; N10 on C11 equatorial; Cl15 on C14 axial, 0.0
- 2: O1-N2-C4-C5 -86°; N2 on C4 axial; C6 on C5 equatorial; N10 on C11 axial; Cl15 on C14 equatorial, 9.3
- 3: O1-N2-C4-C5 80°; N2 on C4 axial; C6 on C5 equatorial; N10 on C11 axial; Cl15 on C14 equatorial, 12.8
- 4: O1-N2-C4-C5 -155°; N2 on C4 equatorial; C6 on C5 axial; N10 on C11 equatorial; Cl15 on C14 axial, 16.2
- 5: O1-N2-C4-C5 87°; N2 on C4 axial; C6 on C5 equatorial; N10 on C11 axial; Cl15 on C14 equatorial, 24.0

## O=[N+]([O-])[C@H]1[C@H]2CCCCN[C@H]2CC[C@@H]1Cl

- 1: O1-N2-C4-C5 80°; N2 on C4 equatorial; C6 on C5 axial; N10 on C11 equatorial; Cl15 on C14 equatorial, 0.0
- 2: O1-N2-C4-C5 -61°; N2 on C4 axial; C6 on C5 equatorial; N10 on C11 axial; Cl15 on C14 axial; hydrogen bond N10-H···O1 2.11 Å, 7.6
- 3: O1-N2-C4-C5 -120°; N2 on C4 axial; C6 on C5 equatorial; N10 on C11 axial; Cl15 on C14 axial, 10.2
- 4: O1-N2-C4-C5 -97°; N2 on C4 equatorial; C6 on C5 axial; N10 on C11 equatorial; Cl15 on C14 equatorial, 16.6
- 5: O1-N2-C4-C5 -92°, 18.1

## O=[N+]([O-])[C@H]1[C@H]2CCCCN[C@@H]2CC[C@H]1Cl

- 1: O1-N2-C4-C5 103°; N2 on C4 axial; C6 on C5 equatorial; N10 on C11 equatorial; Cl15 on C14 equatorial, 0.0
- 2: O1-N2-C4-C5 -61°; N2 on C4 axial; C6 on C5 equatorial; N10 on C11 equatorial; Cl15 on C14 equatorial, 4.1
- 3: O1-N2-C4-C5 -75°; N2 on C4 axial; C6 on C5 equatorial; N10 on C11 equatorial; Cl15 on C14 equatorial, 7.7
- 4: O1-N2-C4-C5 -73°; N2 on C4 axial; C6 on C5 equatorial; N10 on C11 equatorial; Cl15 on C14 equatorial, 19.9

## O=[N+]([O-])[C@H]1[C@H]2CCCCN[C@@H]2CC[C@@H]1Cl

- 1: O1-N2-C4-C5 93°; N2 on C4 axial; C6 on C5 equatorial; N10 on C11 equatorial; Cl15 on C14 axial, 0.0
- 2: O1-N2-C4-C5 -82°, 7.8
- 3: O1-N2-C4-C5 -49°, 18.6
- 4: O1-N2-C4-C5 -76°, 18.9
- 5: O1-N2-C4-C5 -94°, 21.6

## O=[N+]([O-])[C@H]1[C@H]2CCOC[C@H]2SC[C@H]1Cl

- 1: O1-N2-C4-C5 15°; N2 on C4 equatorial; C6 on C5 axial; C9 on C10 equatorial; Cl14 on C13 axial; C4 on C5 equatorial; S11 on C10 axial, 0.0
- 2: O1-N2-C4-C5 -88°, 17.0
- 3: O1-N2-C4-C5 -93°, 17.4
- 4: O1-N2-C4-C5 -10°, 19.2
- 5: O1-N2-C4-C5 91°, 20.3

## O=[N+]([O-])[C@H]1[C@H]2CCOC[C@H]2SC[C@@H]1Cl

- 1: O1-N2-C4-C5 -95°; N2 on C4 equatorial; C6 on C5 axial; C9 on C10 equatorial; Cl14 on C13 equatorial; C4 on C5 equatorial; S11 on C10 axial, 0.0
- 2: O1-N2-C4-C5 83°, 19.8